**Conformers (computed, isolated molecules, atoms numbered as in the SMILES, hydrogens last, from a machine-learned potential, ±0.4 kJ/mol)**

C1CC[C@H]2CS[C@H]3CCCC[C@@]23OC1

conformer: shape | energy above the lowest (kJ/mol)
1: S6 on C7 axial; O13 on C12 axial; C4 on C12 equatorial | 0.00
2: differs in other angles | 21.09
3: differs in other angles | 25.65

C1CC[C@H]2CS[C@@H]3CCCC[C@@]23OC1

1: S6 on C7 equatorial; O13 on C12 axial; C4 on C12 equatorial | 0.00
2: S6 on C7 equatorial; O13 on C12 axial; C4 on C12 equatorial | 6.25
3: differs in other angles | 14.68
4: differs in other angles | 20.53

C1CC[C@H]2CSC[C@H]3CCC[C@@H]3[C@H]2CC1

1: differs in other angles | 0.00
2: differs in other angles | 4.70
3: differs in other angles | 9.38
4: differs in other angles | 11.93